**Vibrations, computed (gas phase, harmonic)**

COP(=O)(OC)[C@@H]1CCC[C@@H](SC)C1, C9H19O3PS:

Vibrational wavenumbers, cm⁻¹: 32, 37, 48, 67, 87, 98, 110, 118, 128, 160, 177, 207, 229, 244, 264, 276, 322, 354, 372, 426, 442, 474, 501, 546, 602, 695, 744, 755, 806, 838, 859, 873, 909, 921, 933, 973, 980, 1017, 1056, 1073, 1084, 1102, 1116, 1123, 1160, 1185, 1190, 1192, 1213, 1216, 1227, 1259, 1295, 1300, 1308, 1331, 1340, 1356, 1369, 1383, 1392, 1397, 1473, 1479, 1483, 1485, 1490, 1495, 1498, 1508, 1509, 1510, 1518, 1519, 3010, 3022, 3028, 3033, 3038, 3040, 3043, 3046, 3053, 3083, 3087, 3093, 3099, 3124, 3128, 3137, 3143, 3163, 3165
Zero-point energy: 177.0 kcal/mol
Entropy at 298.15 K (vibrations below 60 cm^-1 counted as 60): 559.6 J/(mol K)
Rotational constants (GHz): 0.840, 0.362, 0.304

COP(=O)(OC)[C@@H]1CCC[C@H](SC)C1, C9H19O3PS:

Vibrational wavenumbers, cm⁻¹: 30, 48, 58, 69, 77, 83, 101, 113, 126, 168, 174, 187, 226, 245, 263, 274, 310, 317, 367, 420, 438, 457, 481, 505, 569, 735, 744, 780, 814, 841, 868, 878, 893, 935, 950, 973, 980, 1010, 1056, 1086, 1091, 1103, 1118, 1132, 1155, 1184, 1190, 1192, 1212, 1215, 1247, 1260, 1290, 1296, 1308, 1326, 1344, 1357, 1371, 1382, 1385, 1391, 1476, 1480, 1483, 1489, 1493, 1494, 1496, 1508, 1510, 1510, 1517, 1518, 2998, 3008, 3021, 3027, 3035, 3042, 3047, 3049, 3055, 3082, 3087, 3100, 3102, 3128, 3132, 3139, 3144, 3165, 3168
Zero-point energy: 176.8 kcal/mol
Entropy at 298.15 K (vibrations below 60 cm^-1 counted as 60): 566.5 J/(mol K)
Rotational constants (GHz): 0.812, 0.319, 0.281

CP(C)(=O)[C@@H]1CCC[C@@H](c2ccccc2)C1, C14H21OP:

Vibrational wavenumbers, cm⁻¹: 23, 34, 54, 84, 115, 157, 179, 185, 212, 213, 251, 271, 275, 286, 312, 331, 385, 408, 411, 467, 478, 535, 578, 627, 628, 688, 712, 716, 741, 772, 794, 840, 853, 860, 864, 866, 899, 913, 922, 924, 946, 950, 988, 1004, 1005, 1019, 1050, 1058, 1074, 1094, 1109, 1120, 1158, 1171, 1194, 1200, 1218, 1237, 1245, 1281, 1301, 1322, 1324, 1332, 1333, 1340, 1349, 1366, 1375, 1393, 1401, 1412, 1454, 1462, 1466, 1476, 1488, 1488, 1492, 1498, 1509, 1532, 1631, 1652, 3002, 3012, 3015, 3021, 3043, 3043, 3045, 3054, 3071, 3071, 3079, 3097, 3134, 3137, 3144, 3145, 3168, 3171, 3184, 3192, 3205
Zero-point energy: 202.2 kcal/mol
Entropy at 298.15 K (vibrations below 60 cm^-1 counted as 60): 530.1 J/(mol K)
Rotational constants (GHz): 0.992, 0.263, 0.238

CS(=O)(=O)[C@@H]1CCC[C@@H](C(=O)O)C1, C8H14O4S:

Vibrational wavenumbers, cm⁻¹: 42, 44, 70, 121, 155, 178, 204, 249, 262, 288, 306, 345, 367, 417, 447, 499, 504, 531, 564, 584, 656, 744, 763, 780, 812, 855, 886, 903, 921, 958, 974, 976, 1022, 1063, 1077, 1124, 1138, 1152, 1177, 1187, 1203, 1248, 1281, 1302, 1318, 1336, 1337, 1353, 1367, 1373, 1384, 1390, 1400, 1425, 1460, 1466, 1486, 1495, 1499, 1512, 1802, 3022, 3041, 3043, 3050, 3060, 3065, 3076, 3090, 3112, 3112, 3116, 3168, 3181, 3770
Zero-point energy: 141.1 kcal/mol
Entropy at 298.15 K (vibrations below 60 cm^-1 counted as 60): 472.2 J/(mol K)
Rotational constants (GHz): 1.348, 0.455, 0.402

CS(=O)(=O)[C@@H]1CCC[C@H](C(=O)O)C1, C8H14O4S:

Vibrational wavenumbers, cm⁻¹: 31, 44, 87, 113, 125, 193, 216, 233, 259, 271, 296, 327, 354, 368, 455, 488, 506, 520, 554, 590, 643, 735, 762, 783, 818, 867, 890, 912, 948, 959, 972, 974, 1027, 1066, 1094, 1124, 1129, 1159, 1174, 1183, 1212, 1262, 1280, 1301, 1304, 1330, 1350, 1352, 1366, 1375, 1381, 1387, 1391, 1426, 1461, 1468, 1492, 1497, 1497, 1514, 1814, 3023, 3026, 3037, 3038, 3049, 3059, 3064, 3089, 3106, 3111, 3114, 3166, 3180, 3772
Zero-point energy: 140.9 kcal/mol
Entropy at 298.15 K (vibrations below 60 cm^-1 counted as 60): 475.4 J/(mol K)
Rotational constants (GHz): 1.334, 0.409, 0.346